# Geometry (calculated, isolated molecules, Å, at the energy minimum)

30
C9H13ClF3NO3
C 0.208 4.451 -0.526
H -0.242 2.222 -1.700
C -1.022 -0.156 -1.217
H 0.773 -2.245 -1.408
C 0.239 -2.190 -0.459
H 0.097 4.420 -1.608
C -1.139 -1.584 -0.726
H 1.713 0.129 -0.922
Cl 2.759 -1.983 0.513
C 0.173 -2.352 2.491
F 0.979 -3.398 2.357
C -0.243 0.692 -0.225
C 1.080 -1.336 0.477
H -2.020 0.254 -1.370
O -1.803 -2.317 -1.744
C 1.150 0.107 0.012
H -2.035 -3.181 -1.397
F -1.050 -2.759 2.119
C 0.133 3.090 0.119
O 0.576 -1.259 1.810
O 0.300 2.926 1.314
H -0.575 5.076 -0.104
N -0.146 2.052 -0.715
H -1.734 -1.593 0.190
F 0.111 -2.022 3.766
H -0.769 0.733 0.730
H 0.152 -3.207 -0.076
H 1.165 4.900 -0.273
H -0.511 -0.165 -2.185
H 1.681 0.696 0.757
SMILES: CC(=O)N[C@H]1C[C@@H](O)C[C@](Cl)(OC(F)(F)F)C1

30
C9H13ClF3NO3
C 1.804 -0.577 -1.572
O -1.714 0.290 -2.380
O 2.614 -1.612 -2.108
H 2.850 -1.379 -3.009
C 0.693 0.121 0.561
H 2.600 -0.871 0.394
H 2.303 0.389 -1.682
H 1.217 -1.892 -0.007
C -2.898 0.727 -1.899
H -1.148 -0.813 -0.039
H 0.426 -0.724 4.473
H 0.662 -1.172 2.248
C -0.513 0.436 -1.630
C -0.666 0.162 -0.143
F -3.750 0.735 -2.909
H -1.209 -0.049 4.394
H 1.128 1.120 0.527
H 0.118 0.958 4.962
H -1.290 0.916 0.332
F -3.391 -0.086 -0.959
H 0.570 -0.271 -3.330
C 0.455 -0.536 -2.279
C 0.058 0.689 2.859
C -0.151 0.174 4.261
Cl 0.109 2.113 -1.870
C 1.628 -0.881 -0.098
N 0.523 -0.220 1.959
F -2.844 1.944 -1.374
H 0.006 -1.530 -2.224
O -0.188 1.838 2.540
SMILES: CC(=O)N[C@H]1C[C@@H](O)C[C@@](Cl)(OC(F)(F)F)C1

18
C5H10FNO
H -0.019 -0.844 -1.379
C 1.768 0.055 0.518
O 3.157 1.328 1.772
H -0.248 -1.935 0.843
H -2.402 -0.194 -1.649
H 0.757 1.421 -0.732
F 1.597 -0.598 1.701
C -1.042 -1.309 0.443
N 2.777 1.149 0.646
C -1.685 0.480 -1.183
H -1.790 -1.956 -0.015
H -1.340 1.186 -1.938
C -0.525 -0.300 -0.575
H 2.197 -0.638 -0.210
H -1.512 -0.793 1.282
H -2.210 1.043 -0.410
C 0.483 0.682 0.023
H 0.036 1.224 0.861
SMILES: CC(C)C[C@H](F)N=O